Computed conformers (gas phase, atoms numbered as in the SMILES, hydrogens last, from a machine-learned potential, ±0.1 kcal/mol)

CC(C)[C@H](O)[C@H](CC(=O)c1ccccc1)/N=N/c1ccncn1:

| conformer | shape | ΔE (kcal/mol) |
| --- | --- | --- |
| 1 | C1-C2-C4-O5 177°; C2-C4-O5-H32 -65°; C2-C4-C6-C7 179°; C4-C6-C7-C8 174°; C6-C7-C8-O9 -85° | 0.00 |
| 2 | C1-C2-C4-O5 -63°; C2-C4-O5-H32 168°; C2-C4-C6-C7 -43°; C4-C6-C7-C8 -63°; C6-C7-C8-O9 -8°; hydrogen bond O5-H···N17 2.10 Å | 0.65 |
| 3 | C1-C2-C4-O5 -63°; C2-C4-O5-H32 -172°; C2-C4-C6-C7 -58°; C4-C6-C7-C8 95°; C6-C7-C8-O9 -115°; hydrogen bond O5-H···N16 2.19 Å | 1.34 |
| 4 | C1-C2-C4-O5 -169°; C2-C4-O5-H32 -80°; C2-C4-C6-C7 32°; C4-C6-C7-C8 64°; C6-C7-C8-O9 -2°; hydrogen bond O5-H···O9 1.88 Å | 2.43 |
| 5 | C1-C2-C4-O5 67°; C2-C4-O5-H32 -83°; C2-C4-C6-C7 -165°; C4-C6-C7-C8 172°; C6-C7-C8-O9 -79°; hydrogen bond O5-H···N16 2.19 Å | 2.57 |

CC(C)[C@H](O)[C@]1(OC(F)(F)F)C[C@H]1Cl:

| conformer | shape | ΔE (kcal/mol) |
| --- | --- | --- |
| 1 | C1-C2-C4-O5 -61°; C2-C4-O5-H23 71°; C2-C4-C6-O7 -46°; C4-C6-O7-C8 -93°; C6-O7-C8-F9 163° | 0.00 |
| 2 | C1-C2-C4-O5 -161°; C2-C4-O5-H23 60°; C2-C4-C6-O7 -50°; C4-C6-O7-C8 -92°; C6-O7-C8-F9 -78° | 1.47 |
| 3 | C1-C2-C4-O5 -171°; C2-C4-O5-H23 -72°; C2-C4-C6-O7 68°; C4-C6-O7-C8 -118°; C6-O7-C8-F9 164° | 1.78 |
| 4 | C1-C2-C4-O5 179°; C2-C4-O5-H23 -51°; C2-C4-C6-O7 49°; C4-C6-O7-C8 66°; C6-O7-C8-F9 39° | 2.29 |
| 5 | C1-C2-C4-O5 -162°; C2-C4-O5-H23 143°; C2-C4-C6-O7 -53°; C4-C6-O7-C8 -91°; C6-O7-C8-F9 -78° | 2.35 |

CC(C)[C@H](O)[C@@]1(OC(F)(F)F)C[C@H]1Cl:

| conformer | shape | ΔE (kcal/mol) |
| --- | --- | --- |
| 1 | C1-C2-C4-O5 61°; C2-C4-O5-H23 162°; C2-C4-C6-O7 -38°; C4-C6-O7-C8 -82°; C6-O7-C8-F9 166° | 0.00 |
| 2 | C1-C2-C4-O5 -57°; C2-C4-O5-H23 -56°; C2-C4-C6-O7 38°; C4-C6-O7-C8 80°; C6-O7-C8-F9 55° | 0.40 |
| 3 | C1-C2-C4-O5 -62°; C2-C4-O5-H23 180°; C2-C4-C6-O7 43°; C4-C6-O7-C8 73°; C6-O7-C8-F9 -86° | 1.64 |
| 4 | C1-C2-C4-O5 53°; C2-C4-O5-H23 167°; C2-C4-C6-O7 -58°; C4-C6-O7-C8 128°; C6-O7-C8-F9 70° | 1.71 |
| 5 | C1-C2-C4-O5 54°; C2-C4-O5-H23 172°; C2-C4-C6-O7 63°; C4-C6-O7-C8 78°; C6-O7-C8-F9 140° | 3.35 |

CC(C)[C@H](O)[C@@]1(OC(F)(F)F)C[C@@H]1Cl:

| conformer | shape | ΔE (kcal/mol) |
| --- | --- | --- |
| 1 | C1-C2-C4-O5 60°; C2-C4-O5-H23 68°; C2-C4-C6-O7 -56°; C4-C6-O7-C8 -63°; C6-O7-C8-F9 90° | 0.00 |
| 2 | C1-C2-C4-O5 -60°; C2-C4-O5-H23 -175°; C2-C4-C6-O7 46°; C4-C6-O7-C8 74°; C6-O7-C8-F9 -88° | 0.48 |
| 3 | C1-C2-C4-O5 -64°; C2-C4-O5-H23 158°; C2-C4-C6-O7 -84°; C4-C6-O7-C8 -62°; C6-O7-C8-F9 94° | 0.99 |
| 4 | C1-C2-C4-O5 -161°; C2-C4-O5-H23 180°; C2-C4-C6-O7 -161°; C4-C6-O7-C8 96°; C6-O7-C8-F9 -161° | 1.36 |
| 5 | C1-C2-C4-O5 -67°; C2-C4-O5-H23 173°; C2-C4-C6-O7 -158°; C4-C6-O7-C8 96°; C6-O7-C8-F9 -40° | 2.11 |

CC(C)[C@H](O)C1CCCC1:

| conformer | shape | ΔE (kcal/mol) |
| --- | --- | --- |
| 1 | C1-C2-C4-O5 -61°; C2-C4-O5-H19 63°; C2-C4-C6-C7 -56° | 0.00 |
| 2 | C1-C2-C4-O5 179°; C2-C4-O5-H19 -59°; C2-C4-C6-C7 179° | 0.99 |
| 3 | C1-C2-C4-O5 -61°; C2-C4-O5-H19 172°; C2-C4-C6-C7 80° | 1.65 |
| 4 | C1-C2-C4-O5 71°; C2-C4-O5-H19 52°; C2-C4-C6-C7 -64° | 1.76 |
| 5 | C1-C2-C4-O5 -155°; C2-C4-O5-H19 -69°; C2-C4-C6-C7 -60° | 2.67 |

CC(C)[C@H](O)C[C@H]1CC[C@H]1[C@H](O)OC(=O)c1nc[nH]n1:

| conformer | shape | ΔE (kcal/mol) |
| --- | --- | --- |
| 1 | C1-C2-C4-O5 65°; C2-C4-O5-H29 55°; C2-C4-C6-C7 -178°; C4-C6-C7-C8 172°; C9-C10-C11-O12 43°; hydrogen bond O12-H···O15 2.11 Å | 0.00 |
| 2 | C1-C2-C4-O5 -64°; C2-C4-O5-H29 113°; C2-C4-C6-C7 -173°; C4-C6-C7-C8 -50°; C9-C10-C11-O12 172°; hydrogen bond O5-H···N17 2.01 Å; hydrogen bond O12-H···O15 2.22 Å | 0.03 |
| 3 | C1-C2-C4-O5 53°; C2-C4-O5-H29 142°; C2-C4-C6-C7 -78°; C4-C6-C7-C8 173°; C9-C10-C11-O12 -70°; hydrogen bond O5-H···N17 1.95 Å | 0.37 |
| 4 | C1-C2-C4-O5 -63°; C2-C4-O5-H29 172°; C2-C4-C6-C7 -172°; C4-C6-C7-C8 65°; C9-C10-C11-O12 41°; hydrogen bond O12-H···O15 2.11 Å | 0.85 |